**Electron affinities of radicals, calculated (isolated molecules, 298.15 K, from a machine-learned potential, ±1.8 kJ/mol)**

radical	anion	electron affinity (kJ/mol)
C=CCOC=C[O]	C=CCOC=C[O-]	151